Electron affinities of radicals, calculated (isolated molecules, 298.15 K, ±1.9 kJ/mol):

| radical | anion | electron affinity (kJ/mol) |
| --- | --- | --- |
| [CH2]C(=O)C1CN=NN1 | [CH2-]C(=O)C1CN=NN1 | 238 |
| CC(=O)[C]1CN=NN1 | CC(=O)[C-]1CN=NN1 | 156 |
| CC(=O)C1CN=N[N]1 | CC(=O)C1CN=N[N-]1 | 242 |
| CSCOC(=O)[CH]Br | CSCOC(=O)[CH-]Br | 223 |
| Cc1ccccc1[O] | Cc1ccccc1[O-] | 213 |